Conformers, calculated (gas phase, atoms numbered as in the SMILES, hydrogens last, ±0.4 kJ/mol)

O=C(CC(F)(F)F)OCS:

| conformer | shape | energy above the lowest (kJ/mol) |
| --- | --- | --- |
| 1 | O1-C2-C3-C4 8°; C2-C3-C4-F5 178°; O1-C2-O8-C9 1°; C2-O8-C9-S10 77°; O8-C9-S10-H15 -80° | 0.0 |
| 2 | O1-C2-C3-C4 -95°; C2-C3-C4-F5 58°; O1-C2-O8-C9 1°; C2-O8-C9-S10 -78°; O8-C9-S10-H15 80° | 0.8 |
| 3 | O1-C2-C3-C4 -124°; C2-C3-C4-F5 50°; O1-C2-O8-C9 0°; C2-O8-C9-S10 -77°; O8-C9-S10-H15 80° | 1.0 |
| 4 | O1-C2-C3-C4 82°; C2-C3-C4-F5 -62°; O1-C2-O8-C9 -2°; C2-O8-C9-S10 -77°; O8-C9-S10-H15 79° | 1.7 |
| 5 | O1-C2-C3-C4 90°; C2-C3-C4-F5 60°; O1-C2-O8-C9 -3°; C2-O8-C9-S10 176°; O8-C9-S10-H15 73° | 9.8 |

O=C(CC(F)(F)F)OC[N+](=O)[O-]:

| conformer | shape | energy above the lowest (kJ/mol) |
| --- | --- | --- |
| 1 | O1-C2-C3-C4 113°; C2-C3-C4-F5 70°; O1-C2-O8-C9 3°; C2-O8-C9-N10 79°; O8-C9-N10-O11 177° | 0.0 |
| 2 | O1-C2-C3-C4 100°; C2-C3-C4-F5 -175°; O1-C2-O8-C9 2°; C2-O8-C9-N10 80°; O8-C9-N10-O11 176° | 0.1 |
| 3 | O1-C2-C3-C4 -94°; C2-C3-C4-F5 -63°; O1-C2-O8-C9 -5°; C2-O8-C9-N10 -79°; O8-C9-N10-O11 4° | 0.2 |
| 4 | O1-C2-C3-C4 103°; C2-C3-C4-F5 -56°; O1-C2-O8-C9 -6°; C2-O8-C9-N10 -78°; O8-C9-N10-O11 -175° | 2.5 |
| 5 | O1-C2-C3-C4 -1°; C2-C3-C4-F5 61°; O1-C2-O8-C9 0°; C2-O8-C9-N10 180°; O8-C9-N10-O11 -88° | 19.0 |

O=C(CC(F)F)OCCCl:

| conformer | shape | energy above the lowest (kJ/mol) |
| --- | --- | --- |
| 1 | O1-C2-C3-C4 -33°; C2-C3-C4-F5 174°; O1-C2-O7-C8 -2°; C2-O7-C8-C9 82°; O7-C8-C9-Cl10 175° | 0.0 |
| 2 | O1-C2-C3-C4 28°; C2-C3-C4-F5 -173°; O1-C2-O7-C8 1°; C2-O7-C8-C9 77°; O7-C8-C9-Cl10 62° | 0.0 |
| 3 | O1-C2-C3-C4 -25°; C2-C3-C4-F5 172°; O1-C2-O7-C8 0°; C2-O7-C8-C9 80°; O7-C8-C9-Cl10 64° | 0.5 |
| 4 | O1-C2-C3-C4 31°; C2-C3-C4-F5 -173°; O1-C2-O7-C8 -1°; C2-O7-C8-C9 81°; O7-C8-C9-Cl10 175° | 1.0 |
| 5 | O1-C2-C3-C4 30°; C2-C3-C4-F5 70°; O1-C2-O7-C8 2°; C2-O7-C8-C9 176°; O7-C8-C9-Cl10 -68° | 1.1 |

O=C(CC(F)F)OCS:

| conformer | shape | energy above the lowest (kJ/mol) |
| --- | --- | --- |
| 1 | O1-C2-C3-C4 19°; C2-C3-C4-F5 71°; O1-C2-O7-C8 -1°; C2-O7-C8-S9 -79°; O7-C8-S9-H15 79° | 0.0 |
| 2 | O1-C2-C3-C4 137°; C2-C3-C4-F5 -180°; O1-C2-O7-C8 1°; C2-O7-C8-S9 77°; O7-C8-S9-H15 -80° | 1.2 |
| 3 | O1-C2-C3-C4 33°; C2-C3-C4-F5 -174°; O1-C2-O7-C8 0°; C2-O7-C8-S9 175°; O7-C8-S9-H15 74° | 8.4 |
| 4 | O1-C2-C3-C4 89°; C2-C3-C4-F5 59°; O1-C2-O7-C8 -1°; C2-O7-C8-S9 78°; O7-C8-S9-H15 -79° | 9.1 |
| 5 | O1-C2-C3-C4 135°; C2-C3-C4-F5 -179°; O1-C2-O7-C8 -1°; C2-O7-C8-S9 -175°; O7-C8-S9-H15 -75° | 10.5 |

O=C(CC1CC1)OCBr:

| conformer | shape | energy above the lowest (kJ/mol) |
| --- | --- | --- |
| 1 | O1-C2-C3-C4 -103°; C2-C3-C4-C5 78°; O1-C2-O7-C8 5°; C2-O7-C8-Br9 85° | 0.0 |
| 2 | O1-C2-C3-C4 -9°; C2-C3-C4-C5 -157°; O1-C2-O7-C8 -1°; C2-O7-C8-Br9 -176° | 8.9 |
| 3 | O1-C2-C3-C4 -111°; C2-C3-C4-C5 79°; O1-C2-O7-C8 1°; C2-O7-C8-Br9 -180° | 9.0 |
| 4 | O1-C2-C3-C4 -81°; C2-C3-C4-C5 39°; O1-C2-O7-C8 1°; C2-O7-C8-Br9 175° | 13.5 |
| 5 | O1-C2-C3-C4 0°; C2-C3-C4-C5 -37°; O1-C2-O7-C8 0°; C2-O7-C8-Br9 -179° | 15.8 |

O=C(CC1CC1)OCCc1ccccc1:

| conformer | shape | energy above the lowest (kJ/mol) |
| --- | --- | --- |
| 1 | O1-C2-C3-C4 78°; C2-C3-C4-C5 147°; O1-C2-O7-C8 -6°; C2-O7-C8-C9 -167°; O7-C8-C9-C10 59° | 0.0 |
| 2 | O1-C2-C3-C4 -29°; C2-C3-C4-C5 -86°; O1-C2-O7-C8 2°; C2-O7-C8-C9 73°; O7-C8-C9-C10 50° | 0.3 |
| 3 | O1-C2-C3-C4 -14°; C2-C3-C4-C5 -158°; O1-C2-O7-C8 0°; C2-O7-C8-C9 82°; O7-C8-C9-C10 -179° | 1.1 |
| 4 | O1-C2-C3-C4 11°; C2-C3-C4-C5 156°; O1-C2-O7-C8 1°; C2-O7-C8-C9 81°; O7-C8-C9-C10 179° | 1.2 |
| 5 | O1-C2-C3-C4 11°; C2-C3-C4-C5 159°; O1-C2-O7-C8 0°; C2-O7-C8-C9 -179°; O7-C8-C9-C10 65° | 3.2 |